**Electron affinities of radicals (calculated, isolated molecules, 298.15 K, machine-learned potential, ±2 kJ/mol)**

radical             anion                electron affinity (kJ/mol)
CC[CH]C(=O)OCC1CC1  CC[CH-]C(=O)OCC1CC1  158